**Reaction enthalpies from bond strengths (computed, isolated molecules, 298.15 K, bond dissociation enthalpies in kcal/mol, ±0.5 kcal/mol)**

C=COC(C=C)S(C)(=O)=O + CCl -> C + C=COC(C=C)S(=O)(=O)CCl: ΔH 2.6 kcal/mol
  broken: H-C in C=COC(C=C)S(C)(=O)=O 105.2, C-Cl in CCl 83.6
  formed: H-C in C 104.7, C-Cl in C=COC(C=C)S(=O)(=O)CCl 81.5